## Isomers (computed, isolated molecules, 298.15 K)

### C12H17F3N4O3S (±0.3 kcal/mol)

isomer: relative enthalpy (kcal/mol)
CO[C@@H]1CN[C@@](COC(F)(F)F)(NC(=O)c2[nH]cnc2SC)C1: 1.7
CO[C@@H]1CN[C@](COC(F)(F)F)(NC(=O)c2[nH]cnc2SC)C1: 0.0

### C7H9NO4 (±0.2 kcal/mol)

NC(=O)/C=C/[C@@H](C=O)CC(=O)O: 0.5
NC(=O)/C=C\[C@@H](C=O)CC(=O)O: 0.0

### C7H16S (±0.4 kcal/mol)

CSC[C@@H](C)C(C)C: 3.2
CCCSCC(C)C: 2.5
CC(C)C[C@@H](C)CS: 0.3
CC(C)CC[C@@H](C)S: 0.0

### C6H9NO (±0.18 kcal/mol)

C=C(C)/C=C\C=N/O: 5.4
C=C(C)/C=C/C=N/O: 0.0
C=C(C)/C=C/C=N\O: 0.6
C=C(C)/C=C\C=N\O: 4.3

### C11H14O2S (±0.2 kcal/mol)

O=C(O)C[C@@H]1CC[C@H](c2cccs2)C1: 0.0
O=C(O)C[C@@H]1CC[C@@H](c2cccs2)C1: 0.3

### C12H18N4O2S (±0.3 kcal/mol)

CCO[C@@H]1CC[C@@H](S)N[C@@H]1C(=O)Nc1ccncn1: 0.6
CCO[C@@H]1CC[C@H](S)N[C@@H]1C(=O)Nc1ccncn1: 0.0
CCO[C@@H]1CC[C@H](S)N[C@H]1C(=O)Nc1ccncn1: 2.9
CCO[C@@H]1CC[C@@H](S)N[C@H]1C(=O)Nc1ccncn1: 3.0

### C6H11O2PS (±0.5 kcal/mol)

CP(C)C=C=CS(C)(=O)=O: 47.2
CP(C)CC(=S)CC(=O)O: 0.0
COC(=O)C(=S)CP(C)C: 13.9
CP(C)CC(=C=O)[S@@](C)=O: 42.0

### C6H12N2O3S2 (±0.2 kcal/mol)

NS(=O)(=O)[C@@H]1CCCS[C@@H]1/C=N\O: 0.4
NS(=O)(=O)[C@@H]1CCCS[C@@H]1/C=N/O: 0.3
NS(=O)(=O)[C@@H]1CCCS[C@H]1/C=N\O: 0.4
NS(=O)(=O)[C@@H]1CCCS[C@H]1/C=N/O: 0.0